Conformers of C=Cc1nnnc(C(=O)[C@@]23CCC[C@H](N)[C@]2(C#N)CCN3)c1Cl (calculated, gas phase, atoms numbered as in the SMILES, hydrogens last, from a machine-learned potential, ±0.4 kJ/mol)

| conformer | shape | energy above the lowest (kJ/mol) |
| --- | --- | --- |
| 1 | C1-C2-C3-N4 0°; N6-C7-C8-O9 -112°; C7-C8-C10-C11 91°; C13-C14-N15-H34 55°; C8 on C10 axial; N21 on C10 equatorial; N15 on C14 equatorial; C17 on C16 equatorial; C19 on C16 axial; hydrogen bond N21-H···N6 2.28 Å | 0.0 |
| 2 | C1-C2-C3-N4 -1°; N6-C7-C8-O9 -112°; C7-C8-C10-C11 92°; C13-C14-N15-H34 175°; C8 on C10 axial; N21 on C10 equatorial; N15 on C14 equatorial; C17 on C16 equatorial; C19 on C16 axial; hydrogen bond N21-H···N6 2.27 Å | 1.0 |
| 3 | C1-C2-C3-N4 0°; N6-C7-C8-O9 119°; C7-C8-C10-C11 173°; C13-C14-N15-H34 178°; C8 on C10 axial; N21 on C10 equatorial; N15 on C14 equatorial; C17 on C16 equatorial; C19 on C16 axial; hydrogen bond N21-H···N6 2.06 Å | 1.0 |
| 4 | C1-C2-C3-N4 1°; N6-C7-C8-O9 -85°; C7-C8-C10-C11 135°; C13-C14-N15-H34 -56°; C8 on C10 equatorial; N21 on C10 axial; N15 on C14 axial; C17 on C16 axial; C19 on C16 equatorial | 12.3 |
| 5 | C1-C2-C3-N4 -1°; N6-C7-C8-O9 -118°; C7-C8-C10-C11 -62°; C13-C14-N15-H34 48°; C8 on C10 equatorial; N21 on C10 axial; N15 on C14 axial; C17 on C16 axial; C19 on C16 equatorial; hydrogen bond N21-H···N15 2.30 Å | 14.4 |